# Reaction thermochemistry, calculated (isolated molecules, 298.15 K, machine-learned potential, ±0.8 kcal/mol)

| reaction | reaction enthalpy (kcal/mol) |
| --- | --- |
| CN1CCCC1C(=O)Oc1cnn[nH]1 + C ⇌ CC1CCCN1C + O=COc1cnn[nH]1 | 8.4 |
| CN1CCCC1C(=O)Oc1cnn[nH]1 + ClCl ⇌ CN1CCCC1C(=O)Oc1[nH]nnc1Cl + Cl | -25.5 |
| CN1CCCC1C(=O)Oc1cnn[nH]1 + O ⇌ CN1CCCC1C(=O)O + Oc1cnn[nH]1 | -2.6 |
| CN1CCCC1C(=O)Oc1cnn[nH]1 + ClCl ⇌ O=C(Oc1cnn[nH]1)C1CCCN1CCl + Cl | -34.5 |
| CN1CCCC1C(=O)Oc1cnn[nH]1 + ClCl ⇌ CN1C(Cl)CCC1C(=O)Oc1cnn[nH]1 + Cl | -36.6 |
| CN1CCCC1C(=O)Oc1cnn[nH]1 + O[N+](=O)[O-] ⇌ CN1CCCC1C(=O)Oc1[nH]nnc1[N+](=O)[O-] + O | -24.0 |
| C#Cc1nccc(Cc2ccccc2)n1 + O[N+](=O)[O-] ⇌ C#Cc1ncc([N+](=O)[O-])c(Cc2ccccc2)n1 + O | -24.3 |
| C#Cc1nccc(Cc2ccccc2)n1 + ClCl ⇌ C#Cc1ncc(Cl)c(Cc2ccccc2)n1 + Cl | -27.8 |
| C#Cc1nccc(Cc2ccccc2)n1 + ClCl ⇌ C#Cc1nccc(Cc2ccc(Cl)cc2)n1 + Cl | -29.0 |
| C#Cc1nccc(Cc2ccccc2)n1 + C ⇌ C#C + Cc1nccc(Cc2ccccc2)n1 | 2.3 |
| C#Cc1nccc(Cc2ccccc2)n1 + ClCl ⇌ C#Cc1nccc(C(Cl)c2ccccc2)n1 + Cl | -26.7 |
| C#Cc1nccc(Cc2ccccc2)n1 + [H][H] ⇌ C=Cc1nccc(Cc2ccccc2)n1 | -46.1 |
| C#Cc1nccc(Cc2ccccc2)n1 + O[N+](=O)[O-] ⇌ C#Cc1nc(Cc2ccccc2)cc([N+](=O)[O-])n1 + O | -26.2 |
| CC(=O)C1CN(C)CCO1 + NO ⇌ CC(=NO)C1CN(C)CCO1 + O | -10.7 |
| CC(=O)C1CN(C)CCO1 + ClCl ⇌ CC(=O)C1CN(CCl)CCO1 + Cl | -33.4 |
| CC(=O)C1CN(C)CCO1 + CN ⇌ CN=C(C)C1CN(C)CCO1 + O | -0.6 |
| CC(=O)C1CN(C)CCO1 + C ⇌ CC1CN(C)CCO1 + CC=O | 7.0 |
| CC(=O)C1CN(C)CCO1 + ClCl ⇌ CC(=O)C1CN(C)C(Cl)CO1 + Cl | -34.4 |
| CC(=O)C1CN(C)CCO1 + CO ⇌ COC(C)(O)C1CN(C)CCO1 | -9.9 |
| CC(=O)C1CN(C)CCO1 + O ⇌ CN1CCOC(C(C)(O)O)C1 | -5.6 |
| CC(=O)C1CN(C)CCO1 + [H][H] ⇌ CC(O)C1CN(C)CCO1 | -16.8 |